# Geometry (computed, isolated molecules, Å, at the energy minimum)

25
C7H10F2N4O2
H -1.541 1.432 1.562
H -2.200 -0.028 2.312
N 3.618 -0.265 -0.882
H -1.229 2.724 -2.352
N 1.838 -1.528 -0.945
O 2.489 0.516 -0.497
C -1.767 0.379 1.399
H -1.278 -2.285 1.778
C -0.508 -0.411 1.061
H 1.403 -0.875 2.012
F -1.369 1.213 -3.633
H 0.013 -2.478 0.585
C -0.862 -1.888 0.853
N -0.520 0.942 -0.945
N 3.204 -1.413 -1.129
H -2.506 0.309 0.604
O 0.228 1.307 -2.074
C -0.597 2.037 -2.907
C 1.481 -0.339 -0.576
F 0.211 2.686 -3.744
H 0.059 -0.637 3.123
C 0.510 -0.278 2.199
H -1.605 -1.997 0.064
C 0.120 0.117 -0.211
H 0.808 0.760 2.343
SMILES: CC(C)(C)/C(=N/OC(F)F)c1nnno1